Interaction energies, computed (gas phase, molecules kept rigid in the shapes that they have in contact, zero with the same shapes far apart, ±0.1 kcal/mol)

pyridine, c1ccncc1 and nitrogen, N#N, C···N

| distance (Å) | interaction energy (kcal/mol) |
| --- | --- |
| 3.00 | -0.5 |
| 3.20 | -1.3 |
| 3.40 | -1.5 |
| 3.60 | -1.4 |
| 3.80 | -1.2 |
| 4.10 | -0.9 |
| 4.40 | -0.7 |
| 4.90 | -0.4 |
| 5.40 | -0.2 |
| 6.40 | -0.1 |
| 7.40 | 0.0 |
| 9.40 | 0.0 |

CC(=O)OCBr and chloroform, ClC(Cl)Cl, C···Cl

| distance (Å) | interaction energy (kcal/mol) |
| --- | --- |
| 3.02 | -2.6 |
| 3.22 | -5.2 |
| 3.42 | -5.8 |
| 3.62 | -5.5 |
| 3.82 | -4.8 |
| 4.12 | -3.6 |
| 4.42 | -2.7 |
| 4.92 | -1.6 |
| 5.42 | -0.9 |
| 6.42 | -0.4 |
| 7.42 | -0.2 |
| 9.42 | 0.0 |

O=CCC(=O)Br and toluene, Cc1ccccc1, Br···C

| distance (Å) | interaction energy (kcal/mol) |
| --- | --- |
| 3.49 | -4.6 |
| 3.69 | -7.4 |
| 3.89 | -8.1 |
| 4.09 | -7.7 |
| 4.29 | -6.8 |
| 4.59 | -5.4 |
| 4.89 | -4.2 |
| 5.39 | -2.6 |
| 5.89 | -1.7 |
| 6.89 | -0.7 |
| 7.89 | -0.3 |
| 9.89 | -0.1 |

O=C=C[C@@H]1CO1 and N-methylacetamide, CNC(C)=O, C···O

| distance (Å) | interaction energy (kcal/mol) |
| --- | --- |
| 2.64 | -4.5 |
| 2.84 | -6.6 |
| 3.04 | -7.1 |
| 3.24 | -6.9 |
| 3.44 | -6.2 |
| 3.74 | -5.0 |
| 4.04 | -3.9 |
| 4.54 | -2.5 |
| 5.04 | -1.7 |
| 6.04 | -0.8 |
| 7.04 | -0.4 |
| 9.04 | -0.2 |

CBBr and furan, c1ccoc1, B···C

| distance (Å) | interaction energy (kcal/mol) |
| --- | --- |
| 2.60 | -2.1 |
| 2.80 | -4.1 |
| 3.00 | -4.6 |
| 3.20 | -4.3 |
| 3.40 | -3.8 |
| 3.70 | -2.9 |
| 4.00 | -2.1 |
| 4.50 | -1.3 |
| 5.00 | -0.8 |
| 6.00 | -0.3 |
| 7.00 | -0.2 |
| 9.00 | 0.0 |

CCC[P@@H]S and ethylene, C=C, S···C

| distance (Å) | interaction energy (kcal/mol) |
| --- | --- |
| 3.27 | -1.7 |
| 3.47 | -2.6 |
| 3.67 | -2.8 |
| 3.87 | -2.6 |
| 4.07 | -2.4 |
| 4.37 | -1.9 |
| 4.67 | -1.5 |
| 5.17 | -0.9 |
| 5.67 | -0.6 |
| 6.67 | -0.2 |
| 7.67 | -0.1 |
| 9.67 | 0.0 |